## Computed geometry (gas phase, Å, at the energy minimum)

32
C15H16O
C -0.30 -2.34 -3.31
H 0.00 -0.79 -1.87
O 4.36 3.45 3.70
C -1.18 -3.30 -3.81
C 2.52 2.83 2.41
C -2.32 -0.82 -0.47
H 0.67 -2.22 -3.76
C -1.93 -1.69 -1.65
C -2.24 0.64 -0.81
C 3.72 1.18 3.99
C -2.43 -3.45 -3.23
H -0.89 -3.92 -4.65
C -1.35 1.53 -0.33
H -1.68 -1.05 0.38
C -0.30 1.25 0.62
C 3.59 2.56 3.39
H 2.49 3.84 2.04
H 4.53 1.18 4.70
H -1.41 2.55 -0.69
H 0.51 3.20 0.66
H 1.67 0.90 2.38
H 2.79 0.89 4.49
C -2.80 -2.65 -2.15
H 3.91 0.44 3.21
H -2.96 0.98 -1.55
H -3.78 -2.77 -1.70
H -0.21 0.25 1.02
C 0.58 2.19 1.04
H -3.34 -1.06 -0.18
C 1.62 1.91 1.99
H -3.13 -4.19 -3.61
C -0.68 -1.54 -2.24

Structure: CC(=O)/C=C/C=C/C=C\Cc1ccccc1

32
C15H16O
C 0.42 0.09 -0.78
H -0.09 0.53 4.87
H 2.20 -1.00 0.94
C 2.11 0.65 2.29
H -4.14 0.34 -5.20
H -3.60 0.68 -3.54
H 0.29 -0.43 2.63
C 2.33 0.08 0.91
C 1.67 1.76 4.83
C -0.87 -1.94 -1.43
H 0.65 -1.93 -0.02
H -1.60 -0.26 -2.61
H 3.48 2.86 4.49
C 2.78 2.14 4.09
C 3.00 1.59 2.83
H -1.02 -3.00 -1.28
H -2.41 0.32 -4.79
C 0.09 -1.32 -0.71
H 1.49 2.18 5.80
H 1.52 1.77 -0.22
C -1.73 -1.32 -2.42
C 1.00 0.28 3.04
C -3.54 -1.39 -4.13
C -2.66 -1.99 -3.11
C -3.42 0.08 -4.44
H 3.36 0.27 0.60
H -0.16 0.71 -1.45
C 1.40 0.70 -0.08
H 3.87 1.88 2.26
H -2.81 -3.05 -2.95
O -4.36 -2.09 -4.71
C 0.77 0.83 4.30

Structure: CC(=O)/C=C/C=C\C=C/Cc1ccccc1

27
C10H15NO
H -1.60 -4.60 -1.34
H -0.75 -0.05 -0.91
N -0.05 3.65 0.44
C 0.01 -0.04 -0.14
C 0.80 -3.65 -0.10
H -1.72 4.42 -0.54
C 0.32 1.24 0.44
O 1.01 -5.95 -0.41
C 0.44 -4.93 -0.73
H 1.04 4.90 1.68
C 0.59 -1.21 0.21
C 0.24 -2.46 -0.40
H -0.41 -4.30 -2.60
C 0.86 3.84 1.55
H -0.75 5.61 0.34
C -0.66 -4.95 -1.77
H -1.07 2.29 -0.73
H 1.07 1.27 1.22
C -1.15 4.59 0.37
H 1.59 -3.71 0.65
H -0.54 -2.42 -1.16
H 1.81 3.35 1.34
H 0.45 3.43 2.48
H -1.82 4.51 1.23
C -0.30 2.37 0.03
H 1.36 -1.23 0.98
H -0.78 -5.97 -2.12

Structure: CC(=O)/C=C/C=C/C=C/N(C)C

27
C10H15NO
H 1.63 1.24 3.63
C -3.11 -1.55 -0.85
C 2.08 1.15 2.65
C 3.49 1.56 2.59
O 4.05 1.98 3.59
H 5.25 1.81 1.43
H -2.19 -1.05 -4.04
N -2.25 -1.27 -1.97
C 4.23 1.47 1.28
H -2.54 -2.04 -0.06
H -3.59 -0.65 -0.45
H -1.80 -0.36 0.90
H 0.62 0.16 -0.96
C -1.04 -0.64 -1.82
C -0.37 -0.20 -0.72
H -0.46 0.37 2.67
C -0.01 0.31 1.69
H -3.89 -2.24 -1.18
H -0.53 -0.53 -2.77
H -3.57 -1.96 -3.43
H 3.75 2.08 0.52
H 4.24 0.44 0.92
C -2.92 -1.10 -3.24
H -3.53 -0.19 -3.27
C 1.37 0.70 1.60
C -0.78 -0.11 0.65
H 1.87 0.62 0.64

Structure: CC(=O)/C=C/C=C\C=C/N(C)C

27
C10H15NO
O -2.53 -3.01 0.20
H 3.13 3.47 2.96
H -3.89 -4.67 -1.10
H 1.86 0.44 2.70
H 3.95 2.22 2.02
H 1.66 1.84 3.77
C -0.41 0.02 -1.94
H -4.16 -3.47 -2.39
C 3.14 2.95 2.01
N 1.85 2.34 1.77
H -2.03 -1.96 -2.89
C -3.41 -3.98 -1.79
C 1.40 1.43 2.80
C -2.60 -2.97 -1.01
H -0.52 0.04 -3.02
H 3.34 3.68 1.22
H -2.76 -4.52 -2.47
H -1.04 -1.06 -0.15
C -1.90 -1.94 -1.81
H 0.32 1.31 2.74
C 1.53 2.05 0.47
C 0.69 1.08 0.04
H 0.25 0.39 0.74
C 0.39 0.94 -1.36
H 1.99 2.71 -0.25
C -1.12 -1.01 -1.23
H 0.87 1.67 -2.02

Structure: CC(=O)/C=C/C=C\C=C\N(C)C

31
C11H18OSi
H -0.75 0.13 3.54
C -0.50 -2.04 0.30
H -1.56 1.63 3.08
C 1.40 -1.20 -1.03
H 4.48 2.81 -3.14
H -3.51 -1.28 3.57
Si -2.33 -0.24 1.66
H 3.78 2.36 -1.57
H 0.04 0.05 -0.03
C 3.28 -0.34 -2.36
C -3.81 -0.68 2.72
C 0.32 -0.98 -0.26
H -3.38 1.70 0.55
O 5.08 0.45 -3.62
H 3.60 -1.35 -2.61
H -2.08 -2.77 1.41
C 4.11 0.73 -2.93
C -1.58 -1.86 1.08
C 2.20 -0.14 -1.58
H -2.05 1.08 -0.43
H -4.30 0.22 3.09
H 1.69 -2.22 -1.26
C -2.89 0.79 0.21
H -4.54 -1.24 2.14
H -3.60 0.24 -0.41
C 3.76 2.17 -2.64
H 2.75 2.40 -3.00
H 1.90 0.88 -1.34
H -0.22 1.01 2.11
H -0.18 -3.05 0.05
C -1.10 0.72 2.69

Structure: CC(=O)/C=C/C=C/C=C\[Si](C)(C)C